Computed geometry (isolated molecules, Å, at the energy minimum)

21
C5H12N2O2
H 1.6709 -1.8434 0.9601
C -0.5057 0.0234 -0.4944
C -0.4881 1.5029 -0.8586
H 0.9075 2.8600 -1.7910
O -0.5583 -0.8276 -1.3792
H -0.4108 3.2762 0.1563
H 1.6416 1.7385 -0.6338
H 0.2044 -2.4341 -0.8923
H -1.7647 2.4288 0.4577
H -0.4197 -1.4800 2.4510
N -0.7688 2.3430 0.3054
C 0.8882 1.8371 -1.4154
H 1.1345 1.1621 -2.2307
H -0.3678 0.5572 1.4154
H -1.3403 -2.1063 1.0790
N -0.4131 -0.2499 0.8137
O 0.5824 -3.0949 -0.2918
H -1.2268 1.6137 -1.6564
C -0.4203 -1.5953 1.3683
C 0.7639 -2.4596 0.9493
H 0.8911 -3.2517 1.6875

Structure: C[C@H](N)C(=O)NCCO

25
C6H15N2OP
H 2.5792 -1.9576 0.8222
H 0.7812 -1.0489 -0.6834
N 2.3561 -0.9729 0.7666
C -0.5006 0.7096 -2.7390
H -0.2358 -0.0256 -3.4988
H 3.1996 -0.4655 0.9957
H -1.2044 -2.1016 -1.6882
H -2.0963 -1.6335 -0.2406
C 1.2874 -0.6250 1.7045
H -2.7439 1.1306 0.2628
H 1.3494 1.4519 1.1308
O -1.0863 -0.9152 1.8252
H -0.7055 1.6519 -3.2460
H 0.3464 0.8565 -2.0666
H -2.2518 2.3773 -0.8914
H 2.2863 1.0756 2.5844
H 0.5197 1.1391 2.6660
C -1.9982 1.3994 -0.4833
N -0.1102 -1.1163 -0.2181
H 1.3301 -1.2001 2.6328
C 1.3653 0.8561 2.0443
P -2.0142 0.1729 -1.8450
C -1.3384 -1.3077 -0.9523
C -0.0919 -0.9110 1.1152
H -1.0234 1.4601 0.0020

Structure: C[C@H](N)C(=O)NCP(C)C

20
C5H11BrN2O
O -0.3424 -2.1151 0.3092
H -0.8629 2.1127 -0.3561
C 1.2000 -1.6295 -1.9345
H 0.8405 1.9337 1.4979
C 0.2779 -1.0740 0.2233
Br -0.1208 -1.1477 -3.3302
H 2.0165 0.8138 1.5497
N 1.1308 -0.7921 -0.8062
C -1.5583 1.2976 -0.1608
H -2.5659 1.7092 -0.1596
H -1.9715 -0.2007 1.3318
H 2.1571 -1.5547 -2.4327
C 0.1416 0.0255 1.2696
H 0.9518 -2.6457 -1.6573
N 1.1547 1.0659 1.0854
H 1.4774 0.1551 -0.8369
H -1.4888 0.5934 -0.9901
C -1.2671 0.6140 1.1692
H -1.3954 1.3197 1.9938
H 0.2248 -0.4810 2.2347

Structure: CC[C@H](N)C(=O)NCBr

26
C7H14N2O3
O 0.1345 -0.7930 -1.6030
H 0.8144 1.8912 -1.9708
H 0.9539 -1.2208 2.6918
O 1.7349 4.0319 -0.9029
H -1.5026 -2.9972 1.3971
N -0.5416 0.6484 0.0064
C 0.0393 2.4993 -1.5050
N 0.3031 -0.8782 1.9991
H -0.4166 0.8933 0.9758
C -1.0573 1.6139 -0.9367
H -1.8049 2.2185 -0.4291
H 1.7680 -1.1728 0.5764
C -1.0608 -3.1785 0.4162
C 0.6600 3.3621 -0.4441
H 0.8201 -3.0483 -0.6084
H 2.0559 4.5669 -0.1661
O 0.2639 3.4736 0.6883
C 0.0671 -0.4759 -0.4231
H -1.5311 1.0688 -1.7498
C 0.6928 -1.3442 0.6688
H -0.6075 -1.2433 2.2476
H 0.9703 -3.4185 1.1065
C 0.4186 -2.8208 0.3778
H -1.6161 -2.6016 -0.3227
H -0.3523 3.1587 -2.2820
H -1.2059 -4.2337 0.1918

Structure: CC[C@H](N)C(=O)NCCC(=O)O